Geometry, calculated (isolated molecules, Å, at the energy minimum):

O=CN(C(=O)O)c1ccncc1, C7H6N2O3

Rotational constants (GHz): 1.998, 0.650, 0.536

18
O=CN(C(=O)O)c1ccncc1
H -0.204 0.570 -3.533
H 1.159 -2.165 2.407
N -1.099 1.834 -2.182
C -1.330 2.069 -0.891
N 0.443 -0.675 0.836
O 0.674 -2.773 1.801
O 1.672 -0.637 2.781
C -0.863 1.257 0.138
H 0.726 -0.982 -1.833
H -1.108 1.478 1.167
C -0.099 0.150 -0.198
H 1.310 1.005 1.653
C 1.185 -0.069 1.820
C 0.152 -0.118 -1.536
C -0.376 0.751 -2.480
O -0.483 -2.554 -0.088
H -1.924 2.944 -0.662
C 0.165 -2.086 0.799

O=CN(CO)C(=O)O, C3H5NO4

Rotational constants (GHz): 2.952, 1.972, 1.266

13
O=CN(CO)C(=O)O
C 1.220 0.484 0.250
O 2.309 -0.253 0.236
H 2.078 -1.159 -0.078
O 0.895 -2.244 -0.561
H -0.948 1.593 -0.732
H -1.961 0.130 -0.662
N 0.034 -0.148 -0.205
O -1.583 0.965 1.123
H -0.942 1.582 1.492
H -1.065 -1.789 -0.781
C -1.166 0.686 -0.173
C -0.048 -1.472 -0.531
O 1.177 1.626 0.623

O=CN(S)C(=O)O, C2H3NO3S

Rotational constants (GHz): 3.196, 2.051, 1.250

10
O=CN(S)C(=O)O
C -0.300 -0.264 -1.413
O 0.092 0.231 2.064
C -0.560 -0.165 0.963
H -0.491 0.036 2.807
O -1.655 -0.661 0.954
H 1.917 0.733 -1.382
O 0.309 -0.081 -2.438
N 0.206 0.079 -0.166
H -1.294 -0.709 -1.342
S 1.777 0.799 -0.047